Bond lengths and angles (computed, isolated molecules, atoms numbered as in the SMILES, hydrogens last):

CSCOCOCCCl:

bond: length (Å)
C1-S2: 1.802
S2-C3: 1.801
C3-O4: 1.414
O4-C5: 1.403
C5-O6: 1.398
O6-C7: 1.418
C7-C8: 1.509
C8-Cl9: 1.781

angle: value (degrees)
C1-S2-C3: 98.3
S2-C3-O4: 114.2
C3-O4-C5: 113.2
O4-C5-O6: 112.7
C5-O6-C7: 112.8
O6-C7-C8: 106.4
C7-C8-Cl9: 109.4

O=[N+]([O-])c1nnn(CO)n1:

bond: length (Å)
O1=N2: 1.219
N2-O3: 1.217
N2-C4: 1.452
C4:N5: 1.340
N5:N6: 1.308
N6:N7: 1.326
N7-C8: 1.462
C8-O9: 1.384
N7:N10: 1.319
N10:C4: 1.319

angle: value (degrees)
O1-N2-O3: 127.0
O1-N2-C4: 116.5
O3-N2-C4: 116.5
N2-C4-N5: 123.2
N2-C4-N10: 122.2
N5-C4-N10: 114.5
C4-N5-N6: 104.8
N5-N6-N7: 106.3
N6-N7-C8: 123.5
N6-N7-N10: 114.4
C8-N7-N10: 122.1
N7-C8-O9: 111.5
N7-N10-C4: 100.0

CC(C)O/N=C/[C@@H]1C[C@@H](CC[C@H]2CS2)CC[C@@]1(N)C(C)(C)C:

bond: length (Å)
C1-C2: 1.511
C2-C3: 1.515
C2-O4: 1.434
O4-N5: 1.399
N5=C6: 1.274
C6-C7: 1.493
C7-C8: 1.536
C8-C9: 1.526
C9-C10: 1.531
C10-C11: 1.526
C11-C12: 1.505
C12-C13: 1.479
C13-S14: 1.815
C9-C15: 1.525
C15-C16: 1.527
C16-C17: 1.540
C17-N18: 1.468
C17-C19: 1.582
C19-C20: 1.533
C19-C21: 1.535
C19-C22: 1.534
C17-C7: 1.557
S14-C12: 1.817

angle: value (degrees)
C1-C2-C3: 112.7
C1-C2-O4: 105.4
C3-C2-O4: 110.6
C2-O4-N5: 109.1
O4-N5-C6: 110.8
N5-C6-C7: 119.7
C6-C7-C8: 107.5
C6-C7-C17: 114.0
C8-C7-C17: 111.9
C7-C8-C9: 112.4
C8-C9-C10: 113.7
C8-C9-C15: 108.0
C10-C9-C15: 111.8
C9-C10-C11: 113.8

CC(C)O/N=C\[C@@H]1C[C@@H](CC[C@@H]2CS2)CC[C@@]1(N)C(C)(C)C:

bond: length (Å)
C1-C2: 1.514
C2-C3: 1.512
C2-O4: 1.437
O4-N5: 1.400
N5=C6: 1.279
C6-C7: 1.502
C7-C8: 1.541
C8-C9: 1.526
C9-C10: 1.527
C10-C11: 1.529
C11-C12: 1.507
C12-C13: 1.481
C13-S14: 1.813
C9-C15: 1.524
C15-C16: 1.522
C16-C17: 1.538
C17-N18: 1.471
C17-C19: 1.578
C19-C20: 1.533
C19-C21: 1.537
C19-C22: 1.530
C17-C7: 1.574
S14-C12: 1.818

angle: value (degrees)
C1-C2-C3: 112.7
C1-C2-O4: 110.4
C3-C2-O4: 105.2
C2-O4-N5: 109.1
O4-N5-C6: 111.7
N5-C6-C7: 127.7
C6-C7-C8: 107.9
C6-C7-C17: 111.4
C8-C7-C17: 114.9
C7-C8-C9: 114.6
C8-C9-C10: 109.9
C8-C9-C15: 109.4
C10-C9-C15: 113.0
C9-C10-C11: 115.3

C[C@@H](c1ccccc1)c1cccc2c(S(N)(=O)=O)nccc12:

bond: length (Å)
C1-C2: 1.529
C2-C3: 1.519
C3:C4: 1.394
C4:C5: 1.391
C5:C6: 1.391
C6:C7: 1.391
C7:C8: 1.390
C2-C9: 1.515
C9:C10: 1.374
C10:C11: 1.413
C11:C12: 1.367
C12:C13: 1.417
C13:C14: 1.424
C14-S15: 1.795
S15-N16: 1.623
S15=O17: 1.426
S15=O18: 1.426
C14:N19: 1.307
N19:C20: 1.359
C20:C21: 1.367
C21:C22: 1.417
C8:C3: 1.395
C22:C9: 1.430
C22:C13: 1.418

angle: value (degrees)
C1-C2-C3: 109.4
C1-C2-C9: 113.7
C3-C2-C9: 112.1
C2-C3-C4: 121.4
C2-C3-C8: 119.8
C4-C3-C8: 118.7
C3-C4-C5: 120.6
C4-C5-C6: 120.3
C5-C6-C7: 119.6
C6-C7-C8: 120.0
C7-C8-C3: 120.9
C2-C9-C10: 122.3
C2-C9-C22: 119.6
C10-C9-C22: 118.1

COC(=O)/C=C/C=C/c1ccc(C#N)cc1:

bond: length (Å)
C1-O2: 1.431
O2-C3: 1.344
C3=O4: 1.207
C3-C5: 1.474
C5=C6: 1.342
C6-C7: 1.443
C7=C8: 1.346
C8-C9: 1.461
C9:C10: 1.402
C10:C11: 1.383
C11:C12: 1.398
C12-C13: 1.433
C13#N14: 1.158
C12:C15: 1.394
C15:C16: 1.386
C16:C9: 1.399

angle: value (degrees)
C1-O2-C3: 114.3
O2-C3-O4: 123.5
O2-C3-C5: 110.9
O4-C3-C5: 125.6
C3-C5-C6: 120.2
C5-C6-C7: 123.8
C6-C7-C8: 122.1
C7-C8-C9: 126.5
C8-C9-C10: 123.0
C8-C9-C16: 118.7
C10-C9-C16: 118.4
C9-C10-C11: 120.9
C10-C11-C12: 120.0
C11-C12-C13: 119.9